# Bonds broken and formed, calculated (gas phase, 298.15 K, bond dissociation enthalpies in kcal/mol, from a machine-learned potential, ±0.5 kcal/mol)

CC(C)(N)CC=O + F → CF + CC(N)CC=O; broken C-C in CC(C)(N)CC=O 81.6, F-H in F 136.3; formed C-F in CF 110.3, C-H in CC(N)CC=O 91.2; ΔH 217.9 - 201.5 = 16.4 kcal/mol